**Geometry (computed, gas phase, Å, at the energy minimum)**

22
C7H12ClNO
H -2.7012 -0.5425 -1.4912
H -1.5917 0.8278 -1.7162
H 2.0814 -1.0381 -0.4742
N -1.2057 -0.2918 -0.0065
C -0.0742 -1.0245 -0.5568
H 2.7786 2.6379 -1.0121
H -0.1823 -1.0208 -1.6399
H -2.6432 -0.0618 1.4348
Cl 0.1891 -2.2265 2.4100
H 1.3334 -0.2354 0.8815
C -1.7058 -0.5673 1.2376
H -0.0906 -2.0599 -0.2212
C 2.5874 1.8013 -0.3481
H -2.8486 0.9024 -0.4774
C -2.1407 0.2472 -0.9799
H -1.8451 -1.2986 3.1899
C -1.2676 -1.2916 2.2825
H 3.4932 1.2118 -0.2087
H 2.2929 2.1730 0.6341
C 1.4780 0.9441 -0.8955
O 0.8106 1.2923 -1.8463
C 1.2522 -0.3789 -0.1964

Structure: CC(=O)CCN(C)/C=C\Cl